Electron affinities of radicals (calculated, gas phase, 298.15 K, from a machine-learned potential, ±2 kJ/mol):

radical: anion | electron affinity (kJ/mol)
CC(=O)OCC(=O)[C](O)O: CC(=O)OCC(=O)[C-](O)O | 126.5
CC(=O)OCC(=O)[C](O)CO: CC(=O)OCC(=O)[C-](O)CO | 190.1
CC(C)(C)CC(=O)[C](O)C=O: CC(C)(C)CC(=O)[C-](O)C=O | 231.7
CC(=O)O[CH]C(=O)C(O)CO: CC(=O)O[CH-]C(=O)C(O)CO | 235.8
[CH2]C(=O)OCC(=O)C(O)CO: [CH2-]C(=O)OCC(=O)C(O)CO | 250.4
CC(=O)O[CH]C(=O)C(O)O: CC(=O)O[CH-]C(=O)C(O)O | 253.3
CC(C)(C)[CH]C(=O)C(O)C=O: CC(C)(C)[CH-]C(=O)C(O)C=O | 254.3
[CH2]C(=O)OCC(=O)C(O)O: [CH2-]C(=O)OCC(=O)C(O)O | 256.7
CC(=O)OCC(=O)C([O])CO: CC(=O)OCC(=O)C([O-])CO | 257.0
CC(C)(C)CC(=O)C([O])C=O: CC(C)(C)CC(=O)C([O-])C=O | 269.8
CC(=O)OCC(=O)C([O])O: CC(=O)OCC(=O)C([O-])O | 277.7
CC(=O)OCC(=O)C(O)C[O]: CC(=O)OCC(=O)C(O)C[O-] | 293.5